## Reaction energies (calculated, isolated molecules, 298.15 K, machine-learned potential, ±3 kJ/mol)

reaction: heat of reaction (kJ/mol)
CC(C)(C)c1ccc(-c2ccccc2)nc1 + chlorine, ClCl = CC(C)(C)c1ccc(-c2ccccc2)nc1Cl + hydrogen chloride, Cl: -118
CC(C)(C)c1ccc(-c2ccccc2)nc1 + chlorine, ClCl = CC(C)(C)c1cnc(-c2ccccc2)cc1Cl + hydrogen chloride, Cl: -111
CC(C)(C)c1ccc(-c2ccccc2)nc1 + nitric acid, O[N+](=O)[O-] = CC(C)(C)c1ccc(-c2ccc([N+](=O)[O-])cc2)nc1 + water, O: -130
CC(C)(C)c1ccc(-c2ccccc2)nc1 + methane, C = ethane, CC + CC(C)c1ccc(-c2ccccc2)nc1: 15
CC(C)(C)c1ccc(-c2ccccc2)nc1 + chlorine, ClCl = CC(C)(CCl)c1ccc(-c2ccccc2)nc1 + hydrogen chloride, Cl: -118
CC(C)(C)c1ccc(-c2ccccc2)nc1 + nitric acid, O[N+](=O)[O-] = CC(C)(C)c1ccc(-c2ccccc2)nc1[N+](=O)[O-] + water, O: -105
CC(C)(C)c1ccc(-c2ccccc2)nc1 + methane, C = isobutane, CC(C)C + Cc1ccc(-c2ccccc2)nc1: 13
CC(C)(C)c1ccc(Br)cn1 + nitric acid, O[N+](=O)[O-] = CC(C)(C)c1ncc(Br)cc1[N+](=O)[O-] + water, O: -87
CC(C)(C)c1ccc(Br)cn1 + nitric acid, O[N+](=O)[O-] = CC(C)(C)c1ccc(Br)c([N+](=O)[O-])n1 + water, O: -102
CC(C)(C)c1ccc(Br)cn1 + chlorine, ClCl = CC(C)(C)c1ccc(Br)c(Cl)n1 + hydrogen chloride, Cl: -122
CC(C)(C)c1ccc(Br)cn1 + chlorine, ClCl = CC(C)(CCl)c1ccc(Br)cn1 + hydrogen chloride, Cl: -122
CC(C)(C)c1ccc(Br)cn1 + hydrogen chloride, Cl = CC(C)(C)c1ccc(Cl)cn1 + hydrogen bromide, Br: 5
CC(C)(C)c1ccc(Br)cn1 + chlorine, ClCl = CC(C)(C)c1cc(Cl)c(Br)cn1 + hydrogen chloride, Cl: -116
CC(C)(C)c1ccc(Br)nc1 + hydrogen chloride, Cl = CC(C)(C)c1ccc(Cl)nc1 + hydrogen bromide, Br: 3
CC(C)(C)c1ccc(Br)nc1 + chlorine, ClCl = CC(C)(C)c1cnc(Br)c(Cl)c1 + hydrogen chloride, Cl: -112
CC(C)(C)c1ccc(Br)nc1 + chlorine, ClCl = CC(C)(CCl)c1ccc(Br)nc1 + hydrogen chloride, Cl: -117
CC(C)(C)c1ccc(Br)nc1 + nitric acid, O[N+](=O)[O-] = CC(C)(C)c1cnc(Br)c([N+](=O)[O-])c1 + water, O: -93
CC(C)(C)c1ccc(Br)nc1 + chlorine, ClCl = CC(C)(C)c1ccc(Br)nc1Cl + hydrogen chloride, Cl: -112
CC(C)(C)c1ccc(Br)nc1 + nitric acid, O[N+](=O)[O-] = CC(C)(C)c1ccc(Br)nc1[N+](=O)[O-] + water, O: -96
CC(C)(C)c1ccc(Br)nc1 + methane, C = isobutane, CC(C)C + Cc1ccc(Br)nc1: 14
CC(C)(C)c1ccc(Br)nc1 + methane, C = ethane, CC + CC(C)c1ccc(Br)nc1: 16
CC(C)(C)c1ccc(C#N)cn1 + nitric acid, O[N+](=O)[O-] = CC(C)(C)c1cc([N+](=O)[O-])c(C#N)cn1 + water, O: -94
CC(C)(C)c1ccc(C#N)cn1 + chlorine, ClCl = CC(C)(C)c1ccc(C#N)c(Cl)n1 + hydrogen chloride, Cl: -123
CC(C)(C)c1ccc(C#N)cn1 + nitric acid, O[N+](=O)[O-] = CC(C)(C)c1ccc(C#N)c([N+](=O)[O-])n1 + water, O: -98
CC(C)(C)c1ccc(C#N)cn1 + chlorine, ClCl = CC(C)(CCl)c1ccc(C#N)cn1 + hydrogen chloride, Cl: -121
CC(C)(C)c1ccc(C#N)cn1 + water, O = CC(C)(C)c1ccc(C(N)=O)cn1: -76
CC(C)(C)c1ccc(C#N)cn1 + methane, C = hydrogen cyanide, C#N + Cc1ccc(C(C)(C)C)nc1: 34
CC(C)(C)c1ccc(C#N)cn1 + chlorine, ClCl = CC(C)(C)c1cc(Cl)c(C#N)cn1 + hydrogen chloride, Cl: -116
CC(C)(C)c1ccc(C(C)(C)C)nc1 + nitric acid, O[N+](=O)[O-] = CC(C)(C)c1cnc(C(C)(C)C)c([N+](=O)[O-])c1 + water, O: -97
CC(C)(C)c1ccc(C(C)(C)C)nc1 + nitric acid, O[N+](=O)[O-] = CC(C)(C)c1ccc(C(C)(C)C)c([N+](=O)[O-])n1 + water, O: -108
CC(C)(C)c1ccc(C(C)(C)C)nc1 + chlorine, ClCl = CC(C)(C)c1ccc(C(C)(C)CCl)nc1 + hydrogen chloride, Cl: -124
CC(C)(C)c1ccc(C(C)(C)C)nc1 + methane, C = ethane, CC + CC(C)c1ccc(C(C)(C)C)nc1: 17
CC(C)(C)c1ccc(C(C)(C)C)nc1 + chlorine, ClCl = CC(C)(C)c1cc(Cl)c(C(C)(C)C)cn1 + hydrogen chloride, Cl: -113
CC(C)(C)c1ccc(C(C)(C)C)nc1 + chlorine, ClCl = CC(C)(C)c1ccc(C(C)(C)CCl)cn1 + hydrogen chloride, Cl: -119
CC(C)(C)c1ccc(C(C)(C)C)nc1 + chlorine, ClCl = CC(C)(C)c1cnc(C(C)(C)C)c(Cl)c1 + hydrogen chloride, Cl: -107
CC(C)(C)c1ccc(C(N)=O)cn1 + water, O = CC(C)(C)c1ccc(C(=O)O)cn1 + ammonia, N: 0
CC(C)(C)c1ccc(C(N)=O)cn1 + nitric acid, O[N+](=O)[O-] = CC(C)(C)c1cc([N+](=O)[O-])c(C(N)=O)cn1 + water, O: -97
CC(C)(C)c1ccc(C(N)=O)cn1 + chlorine, ClCl = CC(C)(CCl)c1ccc(C(N)=O)cn1 + hydrogen chloride, Cl: -122
CC(C)(C)c1ccc(C(N)=O)cn1 + nitric acid, O[N+](=O)[O-] = CC(C)(C)c1ncc(C(N)=O)cc1[N+](=O)[O-] + water, O: -89
CC(C)(C)c1ccc(C(N)=O)cn1 + methane, C = Cc1ccc(C(C)(C)C)nc1 + formamide, NC=O: 34
CC(C)(C)c1ccc(C(N)=O)cn1 + chlorine, ClCl = CC(C)(C)c1ncc(C(N)=O)cc1Cl + hydrogen chloride, Cl: -102
CC(C)(C)c1ccc(C(N)=O)cn1 + chlorine, ClCl = CC(C)(C)c1cc(Cl)c(C(N)=O)cn1 + hydrogen chloride, Cl: -113
CC(C)(C)c1ccc(C2CC2)nc1 + chlorine, ClCl = CC(C)(CCl)c1ccc(C2CC2)nc1 + hydrogen chloride, Cl: -119
CC(C)(C)c1ccc(C2CC2)nc1 + chlorine, ClCl = CC(C)(C)c1ccc(C2CC2)nc1Cl + hydrogen chloride, Cl: -118
CC(C)(C)c1ccc(C2CC2)nc1 + methane, C = ethane, CC + CC(C)c1ccc(C2CC2)nc1: 15
CC(C)(C)c1ccc(C2CC2)nc1 + chlorine, ClCl = CC(C)(C)c1cnc(C2CC2)cc1Cl + hydrogen chloride, Cl: -112
CC(C)(C)c1ccc(C2CC2)nc1 + methane, C = isobutane, CC(C)C + Cc1ccc(C2CC2)nc1: 13
CC(C)(C)c1ccc(C2CC2)nc1 + nitric acid, O[N+](=O)[O-] = CC(C)(C)c1ccc(C2CC2)nc1[N+](=O)[O-] + water, O: -107
CC(C)(C)c1ccc(C2CC2)nc1 + hydrogen, [H][H] = CCCc1ccc(C(C)(C)C)cn1: -143
CC(C)(C)c1ccc(C2CC2)nc1 + hydrogen, [H][H] = CC(C)c1ccc(C(C)(C)C)cn1: -149
CC(C)(C)c1ccc(C=O)cn1 + nitric acid, O[N+](=O)[O-] = CC(C)(C)c1ccc(C=O)c([N+](=O)[O-])n1 + water, O: -108
CC(C)(C)c1ccc(C=O)cn1 + nitric acid, O[N+](=O)[O-] = CC(C)(C)c1cc([N+](=O)[O-])c(C=O)cn1 + water, O: -99
CC(C)(C)c1ccc(C=O)cn1 + methane, C = ethane, CC + CC(C)c1ccc(C=O)cn1: 15
CC(C)(C)c1ccc(C=O)cn1 + methanol, CO = COC(O)c1ccc(C(C)(C)C)nc1: -37
CC(C)(C)c1ccc(C=O)cn1 + hydrogen cyanide, C#N = CC(C)(C)c1ccc(C(O)C#N)cn1: -39
CC(C)(C)c1ccc(C=O)cn1 + hydrogen, [H][H] = CC(C)(C)c1ccc(CO)cn1: -61
CC(C)(C)c1ccc(C=O)cn1 + chlorine, ClCl = CC(C)(C)c1ncc(C=O)cc1Cl + hydrogen chloride, Cl: -100
CC(C)(C)c1ccc(C=O)cn1 + hydrogen peroxide, OO = CC(C)(C)c1ccc(C(=O)O)cn1 + water, O: -368
CC(C)(C)c1ccc(CN)nc1 + nitric acid, O[N+](=O)[O-] = CC(C)(C)c1cnc(CN)cc1[N+](=O)[O-] + water, O: -97
CC(C)(C)c1ccc(CN)nc1 + chlorine, ClCl = CC(C)(C)c1ccc(C(N)Cl)nc1 + hydrogen chloride, Cl: -147
CC(C)(C)c1ccc(CN)nc1 + chlorine, ClCl = CC(C)(C)c1cnc(CN)c(Cl)c1 + hydrogen chloride, Cl: -122
CC(C)(C)c1ccc(CN)nc1 + nitric acid, O[N+](=O)[O-] = CC(C)(C)c1ccc(CN)nc1[N+](=O)[O-] + water, O: -105
CC(C)(C)c1ccc(CN)nc1 + chlorine, ClCl = CC(C)(CCl)c1ccc(CN)nc1 + hydrogen chloride, Cl: -119
CC(C)(C)c1ccc(CN)nc1 + chlorine, ClCl = CC(C)(C)c1ccc(CN)nc1Cl + hydrogen chloride, Cl: -117
CC(C)(C)c1ccc(Cc2ccccc2)nc1 + chlorine, ClCl = CC(C)(C)c1cnc(Cc2ccccc2)cc1Cl + hydrogen chloride, Cl: -111
CC(C)(C)c1ccc(Cc2ccccc2)nc1 + methane, C = ethane, CC + CC(C)c1ccc(Cc2ccccc2)nc1: 15
CC(C)(C)c1ccc(Cc2ccccc2)nc1 + nitric acid, O[N+](=O)[O-] = CC(C)(C)c1cnc(Cc2ccccc2)c([N+](=O)[O-])c1 + water, O: -116
CC(C)(C)c1ccc(Cc2ccccc2)nc1 + chlorine, ClCl = CC(C)(CCl)c1ccc(Cc2ccccc2)nc1 + hydrogen chloride, Cl: -118
CC(C)(C)c1ccc(Cc2ccccc2)nc1 + chlorine, ClCl = CC(C)(C)c1ccc(C(Cl)c2ccccc2)nc1 + hydrogen chloride, Cl: -116
CC(C)(C)c1ccc(Cc2ccccc2)nc1 + chlorine, ClCl = CC(C)(C)c1ccc(Cc2ccc(Cl)cc2)nc1 + hydrogen chloride, Cl: -124
CC(C)(C)c1ccc(Cc2ccccc2)nc1 + nitric acid, O[N+](=O)[O-] = CC(C)(C)c1ccc(Cc2ccccc2)nc1[N+](=O)[O-] + water, O: -106
CC(C)(C)c1ccc(Cl)cn1 + nitric acid, O[N+](=O)[O-] = CC(C)(C)c1ncc(Cl)cc1[N+](=O)[O-] + water, O: -87
CC(C)(C)c1ccc(Cl)cn1 + nitric acid, O[N+](=O)[O-] = CC(C)(C)c1ccc(Cl)c([N+](=O)[O-])n1 + water, O: -101
CC(C)(C)c1ccc(Cl)cn1 + chlorine, ClCl = CC(C)(CCl)c1ccc(Cl)cn1 + hydrogen chloride, Cl: -122
CC(C)(C)c1ccc(Cl)cn1 + methane, C = ethane, CC + CC(C)c1ccc(Cl)cn1: 18
CC(C)(C)c1ccc(Cl)cn1 + chlorine, ClCl = CC(C)(C)c1cc(Cl)c(Cl)cn1 + hydrogen chloride, Cl: -116
CC(C)(C)c1ccc(Cl)cn1 + chlorine, ClCl = CC(C)(C)c1ncc(Cl)cc1Cl + hydrogen chloride, Cl: -102
CC(C)(C)c1ccc(F)cn1 + chlorine, ClCl = CC(C)(C)c1cc(Cl)c(F)cn1 + hydrogen chloride, Cl: -113
CC(C)(C)c1ccc(F)cn1 + nitric acid, O[N+](=O)[O-] = CC(C)(C)c1ncc(F)cc1[N+](=O)[O-] + water, O: -87
CC(C)(C)c1ccc(F)cn1 + nitric acid, O[N+](=O)[O-] = CC(C)(C)c1cc([N+](=O)[O-])c(F)cn1 + water, O: -92
CC(C)(C)c1ccc(F)cn1 + methane, C = ethane, CC + CC(C)c1ccc(F)cn1: 18
CC(C)(C)c1ccc(F)cn1 + chlorine, ClCl = CC(C)(C)c1ncc(F)cc1Cl + hydrogen chloride, Cl: -102
CC(C)(C)c1ccc(F)cn1 + chlorine, ClCl = CC(C)(CCl)c1ccc(F)cn1 + hydrogen chloride, Cl: -123